Reaction energies, computed (gas phase, 298.15 K, from a machine-learned potential, ±0.04 eV)

| reaction | type | reaction enthalpy (eV) |
| --- | --- | --- |
| CN=C(C[Si](C)(C)C)C1CC1 + methane (C) -> CN=C(C)C1CC1 + C[Si](C)(C)C | exchange of groups with methane | 0.162 |
| CN=C(C[Si](C)(C)C)C1CC1 + chlorine (ClCl) -> CN=C(C[Si](C)(C)CCl)C1CC1 + hydrogen chloride (Cl) | chlorination of a saturated carbon | -1.136 |
| CN=C(C[Si](C)(C)C)C1CC1 + hydrogen ([H][H]) -> CN=C(C[Si](C)(C)C)C(C)C | opening of the three-membered ring with hydrogen | -1.534 |
| CN=C(C[Si](C)(C)C)C1CC1 + chlorine (ClCl) -> CN=C(C[Si](C)(C)C)C1(Cl)CC1 + hydrogen chloride (Cl) | chlorination of a saturated carbon | -1.231 |
| CN(C)C#COC(=O)c1nnc2c(C(N)=O)onc2c1[N+](=O)[O-] + water (O) -> CN(C)C#CO + NC(=O)c1onc2c([N+](=O)[O-])c(C(=O)O)nnc12 | hydrolysis of the C(=O)-O bond | -0.176 |
| CN(C)C#COC(=O)c1nnc2c(C(N)=O)onc2c1[N+](=O)[O-] + chlorine (ClCl) -> CN(C#COC(=O)c1nnc2c(C(N)=O)onc2c1[N+](=O)[O-])CCl + hydrogen chloride (Cl) | chlorination of a saturated carbon | -1.241 |
| CN(C)C#COC(=O)c1nnc2c(C(N)=O)onc2c1[N+](=O)[O-] + 3 hydrogen ([H][H]) -> CN(C)C#COC(=O)c1nnc2c(C(N)=O)onc2c1N + 2 water (O) | reduction of the nitro group with hydrogen | -5.968 |
| CN(C)C#COC(=O)c1nnc2c(C(N)=O)onc2c1[N+](=O)[O-] + water (O) -> CN(C)C#COC(=O)c1nnc2c(C(=O)O)onc2c1[N+](=O)[O-] + ammonia (N) | hydrolysis of the C(=O)-N bond | 0.318 |